Distorted molecules, calculated positions (Å) and forces (eV/Å, ±0.009). Atoms in the order of the SMILES, hydrogens last

## C[S@@](=O)[C@H](N)C(=O)O

Energy above the relaxed shape: 3.253 eV

{"atoms": ["C", "S", "O", "C", "N", "C", "O", "O", "H", "H", "H", "H", "H", "H", "H"],
 "positions": [[-0.653, 0.009, -1.656], [-1.247, -0.767, -0.21], [-0.748, -2.367, -0.119], [-0.031, -0.026, 1.038], [-0.531, 1.453, 0.914], [1.505, -0.054, 0.499], [2.174, 0.846, 0.551], [1.684, -1.395, 0.234], [-0.759, 1.064, -1.759], [0.282, -0.423, -2.02], [-1.207, -0.449, -2.527], [-0.485, -0.33, 1.837], [-1.056, 1.828, 1.92], [0.312, 2.018, 0.926], [0.908, -2.008, 0.118]],
 "forces": [[-0.011, -2.242, -3.353], [2.033, -3.823, 2.053], [-1.049, 3.971, -0.942], [-0.058, 5.914, -6.635], [-1.008, 0.338, 3.81], [-7.873, -8.993, 2.058], [4.656, 4.75, -0.556], [2.83, 1.768, -0.539], [0.071, 0.644, 0.588], [0.742, 0.569, 0.95], [-0.488, 0.535, 1.026], [-0.989, -2.7, 5.164], [1.896, -1.738, -3.61], [0.129, 0.112, -0.169], [-0.885, 0.895, 0.154]]}

## C=CCC/C(O)=C\Cl

Energy above the relaxed shape: 8.653 eV

{"atoms": ["C", "C", "C", "C", "C", "O", "C", "Cl", "H", "H", "H", "H", "H", "H", "H", "H", "H"],
 "positions": [[1.55, -1.55, 2.376], [0.906, -0.466, 1.89], [-0.166, -0.462, 0.768], [0.173, 0.686, -0.363], [-0.925, 0.919, -1.206], [-1.709, 1.603, -0.901], [-0.775, 0.145, -2.407], [0.649, -0.798, -2.947], [1.348, -2.306, 1.688], [2.491, -1.582, 2.836], [0.969, 0.562, 2.554], [-0.271, -1.079, 0.33], [-1.28, -0.253, 1.237], [0.414, 1.687, 0.257], [1.152, 0.331, -0.769], [-2.364, 1.558, -1.66], [-1.425, 0.43, -3.224]],
 "forces": [[-0.91, 1.569, -2.646], [-1.033, 2.548, 2.267], [2.111, 26.664, 17.886], [3.749, 0.727, 6.488], [19.783, -17.957, -10.482], [-19.603, 14.688, 4.262], [-0.938, 1.722, 0.949], [-1.181, 0.775, 0.639], [-0.01, -2.178, -0.512], [0.617, 0.229, 1.436], [0.005, -2.325, -2.132], [-3.345, -25.486, -16.81], [2.723, -0.11, -0.906], [-0.482, -2.015, -1.299], [-1.216, 0.542, -0.203], [-0.146, 0.992, 1.376], [-0.125, -0.384, -0.314]]}

## C[Si](C)(C)/C=C/C=N/OC(F)(F)F

Energy above the relaxed shape: 2.563 eV

{"atoms": ["C", "Si", "C", "C", "C", "C", "C", "N", "O", "C", "F", "F", "F", "H", "H", "H", "H", "H", "H", "H", "H", "H", "H", "H", "H"],
 "positions": [[-1.383, -1.985, 1.225], [-1.993, -0.665, 0.057], [-3.289, 0.394, 0.883], [-2.699, -1.433, -1.491], [-0.556, 0.428, -0.428], [0.709, 0.249, -0.011], [1.793, 1.12, -0.425], [2.974, 0.888, 0.01], [3.48, 1.938, -0.66], [5.116, 1.603, -0.078], [5.893, 2.538, -0.598], [5.557, 0.414, -0.466], [5.206, 1.657, 1.243], [-0.618, -2.609, 0.762], [-0.964, -1.551, 2.133], [-2.208, -2.634, 1.52], [-2.898, 0.867, 1.784], [-4.156, -0.204, 1.166], [-3.636, 1.184, 0.214], [-3.041, -0.669, -2.189], [-1.957, -2.047, -2.0], [-3.554, -2.068, -1.251], [-0.732, 1.269, -1.097], [0.982, -0.559, 0.658], [1.597, 1.952, -1.096]],
 "forces": [[-0.031, -0.006, 0.01], [0.114, 0.113, -0.05], [-0.02, -0.032, 0.034], [-0.033, -0.046, 0.03], [-0.199, -0.147, 0.057], [-0.143, 0.214, -0.189], [-3.355, -3.13, 1.59], [-3.425, 0.148, -0.848], [10.5, 0.944, 1.522], [-0.63, 1.366, -1.139], [-0.622, -0.271, 0.066], [-1.085, 0.805, -0.067], [-0.892, 0.121, -1.002], [0.0, 0.0, -0.004], [0.008, 0.004, 0.001], [0.004, -0.013, 0.003], [0.0, -0.007, -0.014], [-0.015, 0.003, 0.004], [0.0, 0.013, -0.01], [0.0, 0.018, -0.013], [0.005, 0.003, 0.0], [-0.008, -0.004, -0.012], [0.003, 0.01, -0.011], [-0.016, -0.01, 0.0], [-0.158, -0.094, 0.044]]}